Proton affinities, calculated (isolated molecules, 298.15 K, ±0.5 kcal/mol):

**O=C(O)C=CCOO**

{"ion_formed": "OOCC=CC(O)=[OH+]", "atom": "O", "proton_affinity_kcal_per_mol": 198.2}

**CC(O)=CS(C)(=O)=O**

{"ion_formed": "CC(O)=CS(C)(=O)=[OH+]", "atom": "O", "proton_affinity_kcal_per_mol": 194.8}

**COCC1C=C(N)C1**

{"ion_formed": "COCC1C=C([NH3+])C1", "atom": "N", "proton_affinity_kcal_per_mol": 210.8}
{"ion_formed": "C[OH+]CC1C=C(N)C1", "atom": "O", "proton_affinity_kcal_per_mol": 209.7}